Calculated electron affinities of radicals (isolated molecules, 298.15 K, machine-learned potential, ±0.4 kcal/mol):

radical: anion; electron affinity (kcal/mol)
- [O]N1CCC(O)C1: [O-]N1CCC(O)C1; 26.5
- [O]C1CCN(Br)C1: [O-]C1CCN(Br)C1; 54.1
- [O]C1CCN(O)C1: [O-]C1CCN(O)C1; 57.7
- O=[N+]([O-])N1CCC([S])C1: O=[N+]([O-])N1CCC([S-])C1; 64.4